# Enthalpies of isomers (computed, isolated molecules, 298.15 K)

## C8H10F2O3 (±2 kJ/mol)

| isomer | relative enthalpy (kJ/mol) |
| --- | --- |
| C=C(CO/C=C/CC(=O)O)C(F)F | 0.0 |
| C=C(CO/C=C/C(=O)OC)C(F)F | 28.9 |
| C=C(CO/C=C/C(F)F)C(=O)OC | 31.6 |

## C8H13N (±0.8 kJ/mol)

| isomer | relative enthalpy (kJ/mol) |
| --- | --- |
| C=CC/C=N/CC1CC1 | 0.0 |
| C=CC/C=N\CC1CC1 | 14.6 |

## C15H18N4O4S (±1.4 kJ/mol)

| isomer | relative enthalpy (kJ/mol) |
| --- | --- |
| CS(=O)(=O)[C@]12CCC[C@@]1(O)NC[C@](C#N)(C(=O)c1ccnnc1)C2 | 0.0 |
| CS(=O)(=O)[C@]12CCC[C@@]1(O)NC[C@@](C#N)(C(=O)c1ccnnc1)C2 | 4.5 |
| CS(=O)(=O)[C@]12CCC[C@]1(O)NC[C@](C#N)(C(=O)c1ccnnc1)C2 | 25.9 |
| CS(=O)(=O)[C@]12CCC[C@]1(O)NC[C@@](C#N)(C(=O)c1ccnnc1)C2 | 33.0 |

## C8H14O2S (±2 kJ/mol)

| isomer | relative enthalpy (kJ/mol) |
| --- | --- |
| C[C@H]1CCC=C[C@@H]1S(C)(=O)=O | 0.0 |
| CCC1=CCC[C@H]1S(C)(=O)=O | 3.1 |
| CC[C@H]1CCC=C1S(C)(=O)=O | 20.9 |

## C9H18O (±0.8 kJ/mol)

| isomer | relative enthalpy (kJ/mol) |
| --- | --- |
| CC(C)(C)[C@H]1CCC[C@@H]1O | 0.0 |
| CC(C)(C)[C@H]1CCC[C@H]1O | 6.9 |

## C19H30N2O (±1.3 kJ/mol)

| isomer | relative enthalpy (kJ/mol) |
| --- | --- |
| C[C@H]([C@H]1CCCCC[C@@H]1C#N)[C@]1(C=O)CC[C@@H]2CCN[C@@H]2C1 | 0.0 |
| C[C@H]([C@H]1CCCCC[C@H]1C#N)[C@@]1(C=O)CC[C@@H]2CCN[C@H]2C1 | 3.7 |
| C[C@H]([C@H]1CCCCC[C@H]1C#N)[C@@]1(C=O)CC[C@H]2CCN[C@H]2C1 | 8.4 |
| C[C@H]([C@H]1CCCCC[C@@H]1C#N)[C@@]1(C=O)CC[C@H]2CCN[C@@H]2C1 | 17.8 |